## Calculated bonds broken and formed (isolated molecules, 298.15 K, bond dissociation enthalpies in kJ/mol, ±3 kJ/mol)

Brc1ccc2ccc(-c3ccccc3)nc2c1 + ammonia (N) → aniline (Nc1ccccc1) + Brc1ccc2cccnc2c1; broken C-C in Brc1ccc2ccc(-c3ccccc3)nc2c1 475, N-H in ammonia (N) 449; formed C-N in aniline (Nc1ccccc1) 435, C-H in Brc1ccc2cccnc2c1 445; ΔH 924 - 880 = 44 kJ/mol